A distorted molecule: calculated positions (bohr) and forces (hartree/bohr, ±0.00018); atoms in the order of the SMILES, hydrogens last

NCC(=O)/C=C\c1ccncc1:

Energy above the relaxed shape: 0.0477 hartree

atom x y z Fx Fy Fz
N1 -2.727 -4.564 2.427 -0.0274 0.0364 0.0207
C2 -0.837 -3.777 0.671 -0.0337 -0.0192 -0.0618
C3 1.674 -3.183 1.607 0.0169 0.0257 -0.0146
O4 2.240 -3.608 3.760 0.0141 -0.0048 0.0204
C5 3.526 -2.047 -0.286 -0.0256 0.0204 0.0045
C6 3.182 0.219 -1.523 -0.0103 -0.0559 0.0582
C7 1.100 2.014 -1.113 0.0496 -0.0419 -0.0596
C8 0.098 2.358 1.221 -0.0577 0.0544 -0.0466
C9 -1.931 3.983 1.266 -0.0281 0.0390 0.0124
N10 -2.943 5.294 -0.816 0.0074 -0.0264 0.0726
C11 -1.857 4.762 -2.904 0.0287 -0.0150 -0.0774
C12 0.260 3.084 -3.351 -0.0727 0.0468 0.1046
H13 -3.312 -3.009 3.539 0.0086 -0.0221 -0.0216
H14 -2.103 -5.758 3.738 0.0126 -0.0131 0.0049
H15 -1.630 -2.250 -0.598 0.0107 -0.0103 0.0180
H16 -0.572 -5.324 -0.859 -0.0007 0.0171 0.0241
H17 5.130 -3.274 -0.475 0.0105 0.0039 -0.0094
H18 4.614 0.698 -2.724 0.0333 0.0168 -0.0346
H19 0.827 1.646 2.801 0.0282 -0.0312 0.0604
H20 -2.798 4.551 3.099 0.0058 -0.0083 -0.0173
H21 -2.674 5.651 -4.577 0.0016 0.0015 0.0024
H22 0.890 2.766 -5.102 0.0281 -0.0137 -0.0604

Bond to hydrogen, length, relaxed length, force on H away from its neighbour:
N1–H13 1.999 1.912 -0.0317
N1–H14 1.880 1.914 0.0159
C2–H15 2.138 2.058 -0.0220
C2–H16 2.192 2.068 -0.0290
C5–H17 2.028 2.047 0.0068
C6–H18 1.929 2.048 0.0504
C8–H19 1.880 2.044 0.0735
C9–H20 2.106 2.044 -0.0197
C11–H21 2.063 2.045 -0.0019
C12–H22 1.888 2.043 0.0677